Reaction enthalpies from bond strengths (computed, gas phase, 298.15 K, bond dissociation enthalpies in kJ/mol, ±3 kJ/mol)

NCC1CCC(CO)CC1 + O (water) -> OCC1CCC(O)CC1 + CN (methylamine)
Broken: C-C in NCC1CCC(CO)CC1 340.9, O-H in O (water) 496.4
Formed: C-O in OCC1CCC(O)CC1 402.0, C-H in CN (methylamine) 387.8
ΔH = 837.3 - 789.8 = 47.5 kJ/mol

NCC1CCC(c2ccccc2)CC1 + C (methane) -> CC1CCC(c2ccccc2)CC1 + CN (methylamine)
Broken: C-C in NCC1CCC(c2ccccc2)CC1 341.0, C-H in C (methane) 438.0
Formed: C-C in CC1CCC(c2ccccc2)CC1 374.1, C-H in CN (methylamine) 387.8
ΔH = 779.0 - 761.9 = 17.1 kJ/mol

Nc1ccc(C2CCC(OC(F)(F)F)CC2)cc1 + Cl (hydrogen chloride) -> FC(F)(F)OC1CCC(Cl)CC1 + Nc1ccccc1 (aniline)
Broken: C-C in Nc1ccc(C2CCC(OC(F)(F)F)CC2)cc1 430.6, Cl-H in Cl (hydrogen chloride) 431.1
Formed: C-Cl in FC(F)(F)OC1CCC(Cl)CC1 360.3, C-H in Nc1ccccc1 (aniline) 475.5
ΔH = 861.7 - 835.8 = 25.9 kJ/mol